Geometry (calculated, isolated molecules, Å, at the energy minimum)

**NN1CCN([N+](=O)[O-])CC1, C4H10N4O2**

Rotational constants (GHz): 3.490, 0.822, 0.689

20
NN1CCN([N+](=O)[O-])CC1
H 0.2433 0.7434 -1.9034
H -0.2842 -2.9457 0.8242
C -0.8662 -0.5413 0.9295
H -0.9264 1.5013 1.5893
N 0.7842 2.6195 0.0105
H -1.6601 -2.9364 -0.0634
N -0.5856 -1.2904 -0.2856
H 1.5044 -1.2635 0.0276
H 0.9585 -1.5777 -1.6307
C 0.7619 -0.9896 -0.7381
N 0.5230 1.2584 0.1190
H -1.5771 1.2439 -0.0394
C -0.7941 0.9488 0.6661
C 0.8939 0.4832 -1.0627
H -1.8714 -0.7884 1.2687
H 1.9187 0.7195 -1.3241
O 0.1553 3.3659 0.7426
H -0.1552 -0.8110 1.7275
O 1.6550 2.9568 -0.7735
N -0.6779 -2.6967 -0.0841

**NN1CCNCC1, C4H11N3**

Rotational constants (GHz): 4.777, 2.365, 1.725

18
NN1CCNCC1
H 1.1597 1.2588 -0.5260
C -0.9965 0.3507 0.7658
H -1.0987 1.4110 0.4868
H 1.1913 -0.4930 -2.2436
H 1.7247 0.3916 2.4175
H -1.5395 0.1830 1.6933
H -1.1488 -0.8261 -2.3240
H -1.5262 -1.5606 -0.0243
N 0.8742 0.8178 2.0730
H 2.2130 -0.0780 -0.0042
C 1.1801 0.2015 -0.2147
H -2.5883 -0.2352 -0.5419
C -1.5522 -0.5115 -0.3500
N -0.7678 -0.2877 -1.5583
H 1.1241 1.7434 1.7205
C 0.6214 -0.6603 -1.3304
N 0.3989 0.0090 1.0008
H 0.7308 -1.7146 -1.0403

**O=C(O)N1CCN(C2CC2)CC1, C8H14N2O2**

Rotational constants (GHz): 2.717, 0.470, 0.427

26
O=C(O)N1CCN(C2CC2)CC1
O 2.3523 3.3634 0.6780
H 0.5999 -0.1002 1.8206
H 1.1286 1.4188 -1.6113
C -1.8963 -2.6066 -0.6893
O 2.8514 1.7367 2.1576
H -3.7632 -1.3965 -0.5146
C 0.8188 -0.9579 -0.1544
H 0.7325 -1.9895 0.1819
H 0.4636 2.7265 -0.6339
H -1.3610 1.2308 -1.3801
H -1.2644 -2.9555 -1.4912
H -2.2584 -3.3653 -0.0129
C 0.6230 1.6527 -0.6714
N 1.4526 1.2784 0.4670
H -1.1701 1.1617 0.3727
H -1.7580 -1.1129 0.9379
H 3.3731 2.4804 2.4767
C -0.6912 0.9057 -0.5840
H 1.5669 -0.9348 -0.9498
C 2.2173 2.2178 1.0553
C 1.3063 -0.0782 0.9854
H 2.2670 -0.4298 1.3529
N -0.4783 -0.5395 -0.6966
H -2.7396 -1.0178 -1.9815
C -2.7937 -1.4322 -0.9866
C -1.5789 -1.2562 -0.1285